# Conformers (computed, gas phase, atoms numbered as in the SMILES, hydrogens last, ±0.004 eV)

## CC[C@@H]1CC[C@@H](CC#N)CC1

conformer: shape | relative energy (eV)
1: C1-C2-C3-C4 -64°; C5-C6-C7-C8 -61°; C2 on C3 equatorial; C7 on C6 equatorial | 0.000
2: C1-C2-C3-C4 -63°; C5-C6-C7-C8 62°; C2 on C3 equatorial; C7 on C6 equatorial | 0.000
3: C1-C2-C3-C4 -63°; C5-C6-C7-C8 -176°; C2 on C3 equatorial; C7 on C6 equatorial | 0.000
4: C1-C2-C3-C4 63°; C5-C6-C7-C8 -176°; C2 on C3 equatorial; C7 on C6 equatorial | 0.037
5: C1-C2-C3-C4 62°; C5-C6-C7-C8 62°; C2 on C3 equatorial; C7 on C6 equatorial | 0.038

## CC(=O)N[C@H](CO)CCCc1ccccc1

1: C1-C2-N4-C5 -174°; C2-N4-C5-C6 -65°; N4-C5-C6-O7 88°; C5-C6-O7-H24 -48°; N4-C5-C8-C9 68°; hydrogen bond O7-H···O3 1.85 Å | 0.000
2: C1-C2-N4-C5 -175°; C2-N4-C5-C6 -82°; N4-C5-C6-O7 -66°; C5-C6-O7-H24 69°; N4-C5-C8-C9 -180° | 0.016
3: C1-C2-N4-C5 174°; C2-N4-C5-C6 -79°; N4-C5-C6-O7 -66°; C5-C6-O7-H24 169°; N4-C5-C8-C9 -80° | 0.038
4: C1-C2-N4-C5 179°; C2-N4-C5-C6 -82°; N4-C5-C6-O7 172°; C5-C6-O7-H24 -77°; N4-C5-C8-C9 -61° | 0.043
5: C1-C2-N4-C5 -177°; C2-N4-C5-C6 -82°; N4-C5-C6-O7 -62°; C5-C6-O7-H24 73°; N4-C5-C8-C9 -64° | 0.044

## C#C[C@H]1CC[C@H](CCO)C1=O

1: C5-C6-C7-C8 -49°; C6-C7-C8-O9 -47°; C7-C8-O9-H23 -56° | 0.000
2: C5-C6-C7-C8 169°; C6-C7-C8-O9 82°; C7-C8-O9-H23 -56°; hydrogen bond O9-H···O11 1.89 Å | 0.021
3: C5-C6-C7-C8 150°; C6-C7-C8-O9 48°; C7-C8-O9-H23 28°; hydrogen bond O9-H···O11 1.98 Å | 0.049
4: C5-C6-C7-C8 66°; C6-C7-C8-O9 58°; C7-C8-O9-H23 65° | 0.069
5: C5-C6-C7-C8 62°; C6-C7-C8-O9 57°; C7-C8-O9-H23 178° | 0.076

## C#C[C@H]1CC[C@@H](CCO)C1=O

1: C5-C6-C7-C8 -167°; C6-C7-C8-O9 -79°; C7-C8-O9-H23 53°; hydrogen bond O9-H···O11 1.89 Å | 0.000
2: C5-C6-C7-C8 166°; C6-C7-C8-O9 47°; C7-C8-O9-H23 -82°; hydrogen bond O9-H···O11 2.14 Å | 0.004
3: C5-C6-C7-C8 52°; C6-C7-C8-O9 53°; C7-C8-O9-H23 56° | 0.026
4: C5-C6-C7-C8 47°; C6-C7-C8-O9 48°; C7-C8-O9-H23 52° | 0.038
5: C5-C6-C7-C8 -172°; C6-C7-C8-O9 -78°; C7-C8-O9-H23 65°; hydrogen bond O9-H···O11 1.95 Å | 0.042

## CC(=O)N(C)CCN

1: C1-C2-N4-C5 16°; C2-N4-C6-C7 -93°; N4-C6-C7-N8 47°; C6-C7-N8-H19 51° | 0.000
2: C1-C2-N4-C5 -180°; C2-N4-C6-C7 -102°; N4-C6-C7-N8 60°; C6-C7-N8-H19 175° | 0.005
3: C1-C2-N4-C5 -5°; C2-N4-C6-C7 -83°; N4-C6-C7-N8 -57°; C6-C7-N8-H19 74° | 0.029
4: C1-C2-N4-C5 -8°; C2-N4-C6-C7 78°; N4-C6-C7-N8 63°; C6-C7-N8-H19 74° | 0.032
5: C1-C2-N4-C5 179°; C2-N4-C6-C7 -108°; N4-C6-C7-N8 59°; C6-C7-N8-H19 -56° | 0.046